Conformers, calculated (gas phase, atoms numbered as in the SMILES, hydrogens last, ±0.4 kJ/mol)

C#C[C@@]1(N(C)c2cnns2)CC[C@@H]([N+](=O)[O-])[C@@H](Cl)C1:

| conformer | shape | ΔE (kJ/mol) |
| --- | --- | --- |
| 1 | C2-C3-N4-C5 60°; C3-N4-C6-C7 -124°; C12-C13-N14-O15 3°; C2 on C3 axial; N4 on C3 equatorial; N14 on C13 equatorial; Cl18 on C17 axial | 0.0 |
| 2 | C2-C3-N4-C5 68°; C3-N4-C6-C7 18°; C12-C13-N14-O15 -177°; C2 on C3 axial; N4 on C3 equatorial; N14 on C13 equatorial; Cl18 on C17 axial | 4.9 |
| 3 | C2-C3-N4-C5 60°; C3-N4-C6-C7 78°; C12-C13-N14-O15 3°; C2 on C3 axial; N4 on C3 equatorial; N14 on C13 equatorial; Cl18 on C17 axial | 6.3 |
| 4 | C2-C3-N4-C5 -34°; C3-N4-C6-C7 148°; C12-C13-N14-O15 2°; C2 on C3 axial; N4 on C3 equatorial; N14 on C13 equatorial; Cl18 on C17 axial | 10.2 |

C=C(C)CC(=O)C[C@@H]1CO1:

| conformer | shape | ΔE (kJ/mol) |
| --- | --- | --- |
| 1 | C1-C2-C4-C5 109°; C2-C4-C5-O6 102°; C4-C5-C7-C8 -81°; C5-C7-C8-C9 146° | 0.0 |
| 2 | C1-C2-C4-C5 107°; C2-C4-C5-O6 91°; C4-C5-C7-C8 169°; C5-C7-C8-C9 -96° | 0.9 |
| 3 | C1-C2-C4-C5 -115°; C2-C4-C5-O6 10°; C4-C5-C7-C8 96°; C5-C7-C8-C9 37° | 1.6 |
| 4 | C1-C2-C4-C5 109°; C2-C4-C5-O6 1°; C4-C5-C7-C8 97°; C5-C7-C8-C9 33° | 2.4 |